Conformers, computed (gas phase, atoms numbered as in the SMILES, hydrogens last, ±0.1 kcal/mol)

propanal (CCC=O):

conformer: shape; energy above the lowest (kcal/mol)
- 1: C1-C2-C3-O4 1°; 0.00
- 2: C1-C2-C3-O4 125°; 0.98

CC(=O)O[C@H](CC#N)C[S@](C)=O:

conformer: shape | energy above the lowest (kcal/mol)
- 1: C1-C2-O4-C5 -179°; C2-O4-C5-C6 -160°; O4-C5-C6-C7 -62°; O4-C5-C9-S10 -159°; C5-C9-S10-C11 76° | 0.00
- 2: C1-C2-O4-C5 -180°; C2-O4-C5-C6 -77°; O4-C5-C6-C7 -64°; O4-C5-C9-S10 -179°; C5-C9-S10-C11 171° | 0.75
- 3: C1-C2-O4-C5 178°; C2-O4-C5-C6 -161°; O4-C5-C6-C7 62°; O4-C5-C9-S10 47°; C5-C9-S10-C11 177° | 0.88
- 4: C1-C2-O4-C5 180°; C2-O4-C5-C6 -79°; O4-C5-C6-C7 179°; O4-C5-C9-S10 48°; C5-C9-S10-C11 169° | 1.27
- 5: C1-C2-O4-C5 -179°; C2-O4-C5-C6 -76°; O4-C5-C6-C7 -62°; O4-C5-C9-S10 -88°; C5-C9-S10-C11 65° | 1.50

CC(=O)O[C@H](CC#N)C[S@@](C)=O:

- 1: C1-C2-O4-C5 -177°; C2-O4-C5-C6 -77°; O4-C5-C6-C7 -61°; O4-C5-C9-S10 -65°; C5-C9-S10-C11 -171° | 0.00
- 2: C1-C2-O4-C5 177°; C2-O4-C5-C6 -76°; O4-C5-C6-C7 -56°; O4-C5-C9-S10 -160°; C5-C9-S10-C11 -171° | 0.23
- 3: C1-C2-O4-C5 -170°; C2-O4-C5-C6 -168°; O4-C5-C6-C7 -179°; O4-C5-C9-S10 45°; C5-C9-S10-C11 169° | 0.38
- 4: C1-C2-O4-C5 177°; C2-O4-C5-C6 -158°; O4-C5-C6-C7 63°; O4-C5-C9-S10 -168°; C5-C9-S10-C11 -179° | 0.38
- 5: C1-C2-O4-C5 -174°; C2-O4-C5-C6 -81°; O4-C5-C6-C7 -176°; O4-C5-C9-S10 -60°; C5-C9-S10-C11 -163° | 1.00